Deprotonation enthalpies (calculated, isolated molecules, 298.15 K, ±2 kJ/mol):

NC1CCC(Cl)CC1

ion formed: atom | deprotonation enthalpy (kJ/mol)
- [NH-]C1CCC(Cl)CC1: N | 1625.4

CC(=O)NC1CCC(Cl)CC1

- CC(=O)[N-]C1CCC(Cl)CC1: N | 1478.8
- [CH2-]C(=O)NC1CCC(Cl)CC1: C | 1557.9

CC(C)c1cc(O)cc(C(F)(F)F)c1

- CC(C)c1cc([O-])cc(C(F)(F)F)c1: O | 1420.1

CC(=O)NCNC(=O)NCC=O

- CC(=O)NCNC(=O)[N-]CC=O: N | 1444.3
- CC(=O)NC[N-]C(=O)NCC=O: N | 1458.1
- CC(=O)NCNC(=O)N[CH-]C=O: C | 1460.4
- CC(=O)[N-]CNC(=O)NCC=O: N | 1463.6
- [CH2-]C(=O)NCNC(=O)NCC=O: C | 1532.9

OB(O)C1CCOCN1

- [O-]B(O)C1CCOCN1: O | 1477.4
- OB(O)C1CCOC[N-]1: N | 1556.9

C=C(C)C1C=CC(OC(C)=O)C=C1

- C=C(C)C1C=CC(OC([CH2-])=O)C=C1: C | 1540.0

O=C(CF)NCC(F)(F)F

- O=C(CF)[N-]CC(F)(F)F: N | 1444.8
- O=C([CH-]F)NCC(F)(F)F: C | 1536.9

CP(C)C(O)(O)CC(F)(F)F

- CP(C)C([O-])(O)CC(F)(F)F: O | 1443.8

CSCOC(=O)CC1CC1

- CSCOC(=O)[CH-]C1CC1: C | 1517.3